Calculated positions (Å) and forces (eV/Å, ±0.009), one bond to hydrogen stretched or pressed. Atoms in the order of the SMILES, hydrogens last

molecule	bond	relaxed length (Å)	length (Å)	force on H, away from its neighbour (eV/Å)	energy above the relaxed shape (eV)
CP(C)(C)=O	C4–H13	1.089	1.415	-4.579	1.012
C[S@@](=O)/C=C\CBr	C1–H8	1.088	0.957	6.453	0.371
CC(=O)NC[C@@](C)(N)O	C1–H12	1.088	1.001	3.730	0.148
C#C/C=C(\C)c1ccc(F)cc1	C12–H21	1.080	1.405	-4.795	1.048

**trimethylphosphine oxide (CP(C)(C)=O)**

Positions:
C1 1.505 -0.194 -0.652
P2 -0.263 0.132 -0.532
C3 -0.404 1.442 0.696
C4 -0.942 -1.327 0.279
O5 -0.901 0.451 -1.824
H6 1.936 -0.434 0.318
H7 2.000 0.684 -1.062
H8 1.661 -1.029 -1.333
H9 0.068 1.162 1.637
H10 -1.458 1.650 0.868
H11 0.068 2.343 0.308
H12 -0.446 -1.526 1.227
H13 -2.324 -1.122 0.504
H14 -0.823 -2.185 -0.381

Forces:
C1 -0.007 -0.080 0.023
P2 -0.373 0.151 -0.019
C3 0.030 0.015 -0.015
C4 -3.684 0.606 0.570
O5 0.075 -0.008 0.020
H6 0.021 -0.001 0.016
H7 -0.028 0.007 0.001
H8 0.012 -0.005 -0.009
H9 0.006 0.003 0.011
H10 -0.002 -0.015 -0.009
H11 -0.002 -0.014 0.007
H12 -0.237 0.010 0.113
H13 4.471 -0.663 -0.735
H14 -0.281 -0.007 0.026

**C[S@@](=O)/C=C\CBr**

Positions:
C1 -0.412 1.501 1.539
S2 0.451 -0.079 1.588
O3 -0.595 -1.127 1.589
C4 1.176 0.088 -0.027
C5 0.802 -0.509 -1.161
C6 -0.379 -1.388 -1.357
Br7 -1.769 -0.351 -2.276
H8 -1.046 1.470 0.823
H9 -0.913 1.611 2.497
H10 0.307 2.305 1.394
H11 2.053 0.726 -0.007
H12 1.395 -0.306 -2.046
H13 -0.161 -2.213 -2.028
H14 -0.822 -1.724 -0.430

Forces:
C1 4.088 0.254 4.678
S2 0.113 -0.012 0.076
O3 -0.044 -0.006 -0.010
C4 -0.019 0.007 -0.008
C5 -0.001 0.004 -0.014
C6 0.006 -0.004 -0.040
Br7 0.011 -0.010 0.006
H8 -4.258 -0.225 -4.844
H9 0.076 -0.002 0.051
H10 0.044 -0.014 0.074
H11 0.000 0.004 0.000
H12 -0.003 -0.009 0.005
H13 -0.007 0.014 0.013
H14 -0.005 -0.001 0.012

**CC(=O)NC[C@@](C)(N)O**

Positions:
C1 2.611 1.949 0.303
C2 1.239 1.370 0.521
O3 0.713 1.362 1.629
N4 0.617 0.868 -0.568
C5 -0.766 0.418 -0.544
C6 -0.965 -0.982 0.043
C7 -2.363 -1.474 -0.280
N8 0.000 -1.870 -0.577
O9 -0.864 -0.950 1.458
H10 2.991 1.776 -0.701
H11 3.292 1.517 1.031
H12 2.567 2.935 0.471
H13 1.109 0.856 -1.441
H14 -1.121 0.419 -1.572
H15 -1.353 1.129 0.037
H16 -3.102 -0.762 0.084
H17 -2.487 -1.618 -1.352
H18 -2.532 -2.421 0.231
H19 -0.170 -2.812 -0.246
H20 0.928 -1.622 -0.256
H21 -0.342 -0.176 1.717

Forces:
C1 0.167 -3.464 -0.591
C2 -0.014 -0.103 -0.008
O3 0.016 0.027 -0.022
N4 -0.043 0.002 0.024
C5 0.011 0.010 -0.004
C6 -0.003 0.028 -0.006
C7 -0.023 0.004 0.016
N8 0.022 -0.018 0.004
O9 -0.005 -0.003 0.005
H10 0.010 -0.066 -0.003
H11 0.004 -0.075 -0.017
H12 -0.166 3.673 0.627
H13 0.011 0.006 -0.008
H14 0.001 -0.007 0.003
H15 0.004 -0.012 -0.003
H16 0.014 -0.013 -0.007
H17 0.001 -0.003 0.003
H18 0.002 0.005 -0.011
H19 -0.002 0.010 -0.003
H20 -0.011 -0.002 -0.006
H21 0.002 -0.001 0.003

**C#C/C=C(\C)c1ccc(F)cc1**

Positions:
C1 -0.289 0.277 4.469
C2 -0.174 -0.036 3.307
C3 -0.029 -0.447 1.953
C4 -0.109 0.387 0.895
C5 -0.318 1.861 1.070
C6 0.033 -0.135 -0.479
C7 0.549 0.675 -1.496
C8 0.712 0.195 -2.790
C9 0.336 -1.106 -3.064
F10 0.481 -1.575 -4.314
C11 -0.198 -1.935 -2.095
C12 -0.349 -1.441 -0.807
H13 -0.393 0.555 5.488
H14 0.181 -1.497 1.795
H15 -1.097 2.222 0.398
H16 -0.594 2.093 2.095
H17 0.595 2.412 0.838
H18 0.841 1.692 -1.279
H19 1.119 0.813 -3.576
H20 -0.502 -2.938 -2.354
H21 -0.931 -2.262 0.173

Forces:
C1 -0.009 0.004 0.015
C2 0.007 0.006 -0.009
C3 0.030 0.019 -0.016
C4 0.002 -0.024 0.096
C5 0.001 0.017 -0.029
C6 -0.154 -0.193 0.334
C7 -0.011 -0.104 -0.093
C8 -0.015 0.011 0.010
C9 0.055 0.102 -0.034
F10 -0.020 -0.009 0.056
C11 -0.166 -0.294 0.253
C12 -1.702 -2.394 2.776
H13 0.003 0.003 0.001
H14 -0.002 0.047 0.007
H15 -0.003 0.005 0.004
H16 0.003 -0.007 -0.001
H17 0.001 0.004 0.004
H18 0.001 -0.001 0.027
H19 0.005 0.004 -0.007
H20 0.012 0.016 -0.020
H21 1.963 2.787 -3.372